Conformers, calculated (gas phase, atoms numbered as in the SMILES, hydrogens last, machine-learned potential, ±0.1 kcal/mol)

O=S(=O)(N[C@@H]1CNC[C@@H]2CCN[C@H]3CCC[C@]231)C1CCC1

| conformer | shape | relative energy (kcal/mol) |
| --- | --- | --- |
| 1 | O1-S2-N4-C5 155°; S2-N4-C5-C6 -90°; O1-S2-C18-C19 -64° | 0.00 |
| 2 | O1-S2-N4-C5 17°; S2-N4-C5-C6 -88°; O1-S2-C18-C19 170° | 0.27 |
| 3 | O1-S2-N4-C5 8°; S2-N4-C5-C6 -69°; O1-S2-C18-C19 -61° | 1.06 |
| 4 | O1-S2-N4-C5 -175°; S2-N4-C5-C6 -97°; O1-S2-C18-C19 60° | 1.18 |
| 5 | O1-S2-N4-C5 -49°; S2-N4-C5-C6 -99°; O1-S2-C18-C19 -63° | 1.26 |

Cc1n[nH]c(Cl)c1B(O)OCN

| conformer | shape | relative energy (kcal/mol) |
| --- | --- | --- |
| 1 | C5-C7-B8-O9 0°; C7-B8-O9-H17 -1°; C7-B8-O10-C11 178°; B8-O10-C11-N12 74°; O10-C11-N12-H20 -64° | 0.00 |
| 2 | C5-C7-B8-O9 178°; C7-B8-O9-H17 -2°; C7-B8-O10-C11 179°; B8-O10-C11-N12 73°; O10-C11-N12-H20 58° | 1.96 |
| 3 | C5-C7-B8-O9 137°; C7-B8-O9-H17 176°; C7-B8-O10-C11 -8°; B8-O10-C11-N12 121°; O10-C11-N12-H20 -63° | 3.91 |
| 4 | C5-C7-B8-O9 -179°; C7-B8-O9-H17 1°; C7-B8-O10-C11 179°; B8-O10-C11-N12 -69°; O10-C11-N12-H20 92° | 5.17 |

Cc1nc(OC(=O)c2cnc(Cl)cc2[Si](C)(C)C[Si](C)(C)C)no1

| conformer | shape | relative energy (kcal/mol) |
| --- | --- | --- |
| 1 | N3-C4-O5-C6 83°; C4-O5-C6-O7 3°; O5-C6-C8-C9 7°; C13-C14-Si15-C16 111°; C14-Si15-C18-Si19 37° | 0.00 |
| 2 | N3-C4-O5-C6 -75°; C4-O5-C6-O7 -5°; O5-C6-C8-C9 5°; C13-C14-Si15-C16 -116°; C14-Si15-C18-Si19 -35° | 0.11 |
| 3 | N3-C4-O5-C6 -78°; C4-O5-C6-O7 -4°; O5-C6-C8-C9 -2°; C13-C14-Si15-C16 0°; C14-Si15-C18-Si19 -156° | 0.88 |
| 4 | N3-C4-O5-C6 84°; C4-O5-C6-O7 0°; O5-C6-C8-C9 173°; C13-C14-Si15-C16 4°; C14-Si15-C18-Si19 -162° | 1.77 |
| 5 | N3-C4-O5-C6 -79°; C4-O5-C6-O7 -1°; O5-C6-C8-C9 -148°; C13-C14-Si15-C16 -11°; C14-Si15-C18-Si19 54° | 2.60 |

CP(C)COC(=S)CS

| conformer | shape | relative energy (kcal/mol) |
| --- | --- | --- |
| 1 | C1-P2-C4-O5 51°; P2-C4-O5-C6 175°; C4-O5-C6-S7 3°; O5-C6-C8-S9 83°; C6-C8-S9-H20 65° | 0.00 |
| 2 | C1-P2-C4-O5 51°; P2-C4-O5-C6 105°; C4-O5-C6-S7 2°; O5-C6-C8-S9 70°; C6-C8-S9-H20 -70° | 0.14 |
| 3 | C1-P2-C4-O5 51°; P2-C4-O5-C6 178°; C4-O5-C6-S7 2°; O5-C6-C8-S9 71°; C6-C8-S9-H20 -66° | 0.56 |
| 4 | C1-P2-C4-O5 -73°; P2-C4-O5-C6 179°; C4-O5-C6-S7 5°; O5-C6-C8-S9 85°; C6-C8-S9-H20 64° | 1.08 |
| 5 | C1-P2-C4-O5 -74°; P2-C4-O5-C6 -178°; C4-O5-C6-S7 -1°; O5-C6-C8-S9 -88°; C6-C8-S9-H20 -66° | 1.50 |

O=C(O)[C@@H]1C[C@H]1Br

| conformer | shape | relative energy (kcal/mol) |
| --- | --- | --- |
| 1 | O1-C2-O3-H8 0°; O1-C2-C4-C5 33° | 0.00 |
| 2 | O1-C2-O3-H8 0°; O1-C2-C4-C5 -145° | 1.13 |
| 3 | O1-C2-O3-H8 179°; O1-C2-C4-C5 30° | 5.02 |

O=[N+]([O-])c1ccc(CC(=S)OCF)cc1

| conformer | shape | relative energy (kcal/mol) |
| --- | --- | --- |
| 1 | O1-N2-C4-C5 179°; C6-C7-C8-C9 90°; C7-C8-C9-S10 100°; C8-C9-O11-C12 178°; C9-O11-C12-F13 81° | 0.00 |
| 2 | O1-N2-C4-C5 1°; C6-C7-C8-C9 103°; C7-C8-C9-S10 102°; C8-C9-O11-C12 174°; C9-O11-C12-F13 -80° | 0.17 |
| 3 | O1-N2-C4-C5 179°; C6-C7-C8-C9 88°; C7-C8-C9-S10 -99°; C8-C9-O11-C12 -176°; C9-O11-C12-F13 -180° | 0.17 |
| 4 | O1-N2-C4-C5 180°; C6-C7-C8-C9 -90°; C7-C8-C9-S10 102°; C8-C9-O11-C12 177°; C9-O11-C12-F13 -179° | 0.17 |
| 5 | O1-N2-C4-C5 179°; C6-C7-C8-C9 84°; C7-C8-C9-S10 97°; C8-C9-O11-C12 176°; C9-O11-C12-F13 -180° | 0.19 |